Enthalpies of isomers (calculated, isolated molecules, 298.15 K, ±0.4 kcal/mol)

**C6H7NO**

{"isomer": "C#CN1CCCC1=O", "delta_h_relative_to_the_lowest_isomer_listed_kcal_per_mol": 46.4}
{"isomer": "C#C[C@H]1CNC(=O)C1", "delta_h_relative_to_the_lowest_isomer_listed_kcal_per_mol": 37.7}
{"isomer": "COc1cccnc1", "delta_h_relative_to_the_lowest_isomer_listed_kcal_per_mol": 23.8}
{"isomer": "OCc1cccnc1", "delta_h_relative_to_the_lowest_isomer_listed_kcal_per_mol": 17.0}
{"isomer": "COc1ccccn1", "delta_h_relative_to_the_lowest_isomer_listed_kcal_per_mol": 14.9}
{"isomer": "OCc1ccccn1", "delta_h_relative_to_the_lowest_isomer_listed_kcal_per_mol": 12.9}
{"isomer": "Cc1cc[nH]c(=O)c1", "delta_h_relative_to_the_lowest_isomer_listed_kcal_per_mol": 0.3}
{"isomer": "Cc1ccnc(O)c1", "delta_h_relative_to_the_lowest_isomer_listed_kcal_per_mol": 0.0}

**C5H9N2PS**

{"isomer": "C#CNC(=S)NP(C)C", "delta_h_relative_to_the_lowest_isomer_listed_kcal_per_mol": 20.2}
{"isomer": "CP(C)c1cn[nH]c1S", "delta_h_relative_to_the_lowest_isomer_listed_kcal_per_mol": 0.0}